# Conformers of CNC(=O)COC, computed (gas phase, atoms numbered as in the SMILES, hydrogens last, ±0.4 kJ/mol)

| conformer | shape | ΔE (kJ/mol) |
| --- | --- | --- |
| 1 | C1-N2-C3-O4 2°; N2-C3-C5-O6 5°; C3-C5-O6-C7 180° | 0.0 |
| 2 | C1-N2-C3-O4 -3°; N2-C3-C5-O6 16°; C3-C5-O6-C7 83° | 2.6 |
| 3 | C1-N2-C3-O4 1°; N2-C3-C5-O6 17°; C3-C5-O6-C7 83° | 2.9 |
| 4 | C1-N2-C3-O4 3°; N2-C3-C5-O6 175°; C3-C5-O6-C7 75° | 19.1 |
| 5 | C1-N2-C3-O4 178°; N2-C3-C5-O6 -53°; C3-C5-O6-C7 -66° | 23.6 |